A distorted molecule: computed positions (Å) and forces (kcal/mol/Å, ±0.2); atoms in the order of the SMILES, hydrogens last

**C[S@@](=O)CC(=O)C[C@@H](O)c1ccccc1**

Energy above the relaxed shape: 65.6 kcal/mol

atom x y z Fx Fy Fz
C1 3.792 1.922 -1.174 0.1 0.2 -0.3
S2 3.337 0.307 -1.806 0.1 -0.5 0.7
O3 3.041 -0.547 -0.631 0.2 0.3 -0.7
C4 1.732 0.777 -2.550 -0.7 0.3 -0.3
C5 0.760 1.232 -1.489 0.4 -0.1 0.4
O6 0.687 2.410 -1.191 -0.5 0.1 0.0
C7 -0.038 0.158 -0.808 -0.9 -1.6 -0.1
C8 -0.781 0.657 0.426 10.4 -4.1 4.2
O9 -1.722 1.655 0.078 -1.6 -3.8 1.8
C10 -1.493 -0.484 1.104 -113.3 93.4 -73.1
C11 -1.070 -1.469 1.776 343.2 43.0 17.3
C12 -1.373 -2.523 2.396 -102.9 -120.4 62.2
C13 -2.755 -2.664 2.307 -24.7 -26.5 13.2
C14 -3.501 -1.715 1.621 -4.4 -0.5 -0.3
C15 -2.874 -0.627 1.019 -28.2 19.6 -15.8
H16 3.935 2.605 -2.010 0.0 0.0 0.1
H17 4.731 1.772 -0.647 -0.1 0.1 0.0
H18 3.025 2.293 -0.499 0.1 -0.1 0.1
H19 1.929 1.570 -3.269 -0.1 -0.1 0.3
H20 1.388 -0.125 -3.054 0.1 0.2 0.2
H21 -0.755 -0.250 -1.530 0.3 0.3 0.0
H22 0.657 -0.646 -0.554 0.3 -0.4 1.1
H23 -0.043 1.070 1.122 0.0 -1.6 0.9
H24 -1.206 2.383 -0.284 0.7 -0.8 0.4
H25 0.328 -1.328 1.871 -76.7 -6.5 -6.2
H26 -0.786 -3.254 2.933 7.2 9.9 -5.2
H27 -3.244 -3.508 2.774 -4.8 -0.3 -0.3
H28 -4.575 -1.818 1.553 0.8 0.2 0.0
H29 -3.451 0.118 0.491 -4.9 0.0 -0.5

Bond to hydrogen, length, relaxed length, force on H away from its neighbour:
C1–H16 1.089 1.089 -0.1
C1–H17 1.087 1.087 -0.1
C1–H18 1.087 1.087 0.0
C4–H19 1.088 1.088 -0.3
C4–H20 1.089 1.089 -0.3
C7–H21 1.096 1.096 -0.3
C7–H22 1.093 1.093 0.7
C8–H23 1.095 1.095 0.0
O9–H24 0.963 0.963 -0.4
C11–H25 1.408 1.084 -77.2
C12–H26 1.080 1.080 -5.4
C13–H27 1.081 1.081 2.3
C14–H28 1.081 1.081 -0.8
C15–H29 1.080 1.080 2.9